Calculated vibrations of C=CCO[C@@H](Cl)C=C, C6H9ClO (isolated molecules, harmonic):

Frequencies (harmonic, cm-1): 34, 76, 100, 150, 209, 245, 325, 389, 432, 441, 551, 605, 697, 765, 930, 940, 959, 963, 993, 1010, 1018, 1029, 1100, 1162, 1197, 1276, 1306, 1317, 1322, 1390, 1410, 1451, 1463, 1507, 1694, 1694, 3055, 3073, 3119, 3144, 3165, 3165, 3194, 3240, 3262
Zero-point energy: 86.6 kcal/mol
Entropy at 298.15 K (vibrations below 60 cm^-1 counted as 60): 397.2 J/(mol K)
Rotational constants (GHz): 2.277, 1.161, 0.898